Electron affinities of radicals (computed, gas phase, 298.15 K, from a machine-learned potential, ±0.6 kcal/mol)

{"radical": "CC(C)(C)C(Oc1ccccc1)C1=C(O)[N]N=N1", "anion": "CC(C)(C)C(Oc1ccccc1)c1nn[n-]c1O", "electron_affinity_kcal_per_mol": 75.2}
{"radical": "CC(C)(C)C(Oc1ccccc1)c1nn[nH]c1[O]", "anion": "CC(C)(C)C(Oc1ccccc1)c1nn[nH]c1[O-]", "electron_affinity_kcal_per_mol": 68.9}
{"radical": "[CH2]S(=O)(=O)c1c[nH]c2cc(C(=O)O)ccc12", "anion": "[CH2-]S(=O)(=O)c1c[nH]c2cc(C(=O)O)ccc12", "electron_affinity_kcal_per_mol": 55.3}
{"radical": "CS(=O)(=O)C1=C[N]c2cc(C(=O)O)ccc21", "anion": "CS(=O)(=O)c1c[n-]c2cc(C(=O)O)ccc12", "electron_affinity_kcal_per_mol": 87.4}
{"radical": "CS(=O)(=O)c1c[nH]c2cc(C([O])=O)ccc12", "anion": "CS(=O)(=O)c1c[nH]c2cc(C(=O)[O-])ccc12", "electron_affinity_kcal_per_mol": 88.6}
{"radical": "CO[CH]S(=O)(=O)NCF", "anion": "CO[CH-]S(=O)(=O)NCF", "electron_affinity_kcal_per_mol": 43.4}
{"radical": "COCS(=O)(=O)[N]CF", "anion": "COCS(=O)(=O)[N-]CF", "electron_affinity_kcal_per_mol": 83.7}
{"radical": "O=C[C](O)C(O)[SiH3]", "anion": "O=C[C-](O)C(O)[SiH3]", "electron_affinity_kcal_per_mol": 44.9}
{"radical": "[O]C(C=O)C(O)[SiH3]", "anion": "O=CC([O-])C(O)[SiH3]", "electron_affinity_kcal_per_mol": 73.9}
{"radical": "[O]C([SiH3])C(O)C=O", "anion": "O=CC(O)C([O-])[SiH3]", "electron_affinity_kcal_per_mol": 63.5}